## Proton affinities, computed (isolated molecules, 298.15 K, machine-learned potential, ±0.6 kcal/mol)

### O=C(NCC1CC1)OCc1ccccc1

ion formed: atom; proton affinity (kcal/mol)
[OH+]=C(NCC1CC1)OCc1ccccc1: O; 215.9
O=C(NCC1CC1)[OH+]Cc1ccccc1: O; 190.1

### CCc1csc(C)n1

CCc1csc(C)[nH+]1: N; 224.6

### CC(=O)C(C)(C)CC1CC1

CC(=[OH+])C(C)(C)CC1CC1: O; 203.1

### O=C(NC(Cl)c1ccccc1)c1ccccc1

[OH+]=C(NC(Cl)c1ccccc1)c1ccccc1: O; 214.7

### CC(=O)Nc1cnc(C(=O)O)nc1

CC(=O)Nc1cnc(C(=O)O)[nH+]c1: N; 218.7
CC(=O)Nc1cnc(C(O)=[OH+])nc1: O; 209.5
CC(=[OH+])Nc1cnc(C(=O)O)nc1: O; 196.4
CC(=O)Nc1cnc(C(=O)[OH2+])nc1: O; 186.9

### CC(=O)NC1CCN(C(F)(F)F)C(=O)C1

CC(=O)NC1CCN(C(F)(F)F)C(=[OH+])C1: O; 211.7
CC(=[OH+])NC1CCN(C(F)(F)F)C(=O)C1: O; 211.7

### C#CC1CCN(S(C)(=O)=O)C1

C#CC1CCN(S(C)(=O)=[OH+])C1: O; 203.5